Calculated electron affinities of radicals (isolated molecules, 298.15 K, machine-learned potential, ±0.4 kcal/mol)

radical: anion | electron affinity (kcal/mol)
CC(C)(Br)CC[NH]: CC(C)(Br)CC[NH-] | 27.0